Conformers of NC(=O)[C@@H]1[C@H](C[C@@H]2CCCSC2)[C@@H]1S(N)(=O)=O, computed (gas phase, atoms numbered as in the SMILES, hydrogens last, ±0.1 kcal/mol)

conformer,shape,energy above the lowest (kcal/mol)
1,H18-N1-C2-O3 13°; N1-C2-C4-C5 140°; C4-C5-C6-C7 169°; C5-C6-C7-C8 -171°; C5-C13-S14-N15 93°; C6 on C7 axial,0.00
2,H18-N1-C2-O3 -174°; N1-C2-C4-C5 -51°; C4-C5-C6-C7 97°; C5-C6-C7-C8 -165°; C5-C13-S14-N15 -150°; C6 on C7 equatorial; hydrogen bond N15-H···O3 2.10 Å,0.07
3,H18-N1-C2-O3 -169°; N1-C2-C4-C5 -44°; C4-C5-C6-C7 -171°; C5-C6-C7-C8 -177°; C5-C13-S14-N15 -142°; hydrogen bond N15-H···O3 2.00 Å,3.77
4,H18-N1-C2-O3 -10°; N1-C2-C4-C5 -44°; C4-C5-C6-C7 -169°; C5-C6-C7-C8 67°; C5-C13-S14-N15 -142°; hydrogen bond N15-H···O3 1.99 Å,4.30
5,H18-N1-C2-O3 162°; N1-C2-C4-C5 138°; C4-C5-C6-C7 -150°; C5-C6-C7-C8 -64°; C5-C13-S14-N15 94°,5.00